**Enthalpies of isomers of C12H11F3S2 (computed, gas phase, 298.15 K, ±0.012 eV)**

isomer	ΔH relative to the lowest isomer listed (eV)
C=C[C@H](S)S/C=C\c1ccc(C(F)(F)F)cc1	0.022
C=C[C@H](S)S/C=C/c1ccc(C(F)(F)F)cc1	0.000